# Bond strengths, calculated (isolated molecules, 298.15 K, from a machine-learned potential, ±0.02 eV)

## CCc1coc(F)n1

bond	radicals formed	bond dissociation enthalpy (eV)
C-F	CCc1co[c]n1 + fluorine atom, [F]	5.692
C-H	CCc1[c]oc(F)n1 + hydrogen atom, [H]	5.302
C-C	ethyl radical, [CH2]C + Fc1n[c]co1	4.843
C-H	[CH2]Cc1coc(F)n1 + hydrogen atom, [H]	4.433
C-H	C[CH]c1coc(F)n1 + hydrogen atom, [H]	3.813
C-C	methyl radical, [CH3] + [CH2]c1coc(F)n1	3.412

## CCc1coc(N)n1

bond	radicals formed	bond dissociation enthalpy (eV)
C-H	CCc1[c]oc(N)n1 + hydrogen atom, [H]	5.284
C-N	CCc1co[c]n1 + amino radical, [NH2]	4.974
C-C	ethyl radical, [CH2]C + Nc1n[c]co1	4.788
C-H	[CH2]Cc1coc(N)n1 + hydrogen atom, [H]	4.425
N-H	CCc1coc([NH])n1 + hydrogen atom, [H]	3.807
C-H	C[CH]c1coc(N)n1 + hydrogen atom, [H]	3.788
C-C	methyl radical, [CH3] + [CH2]c1coc(N)n1	3.372

## CCc1coc(O)n1

bond	radicals formed	bond dissociation enthalpy (eV)
C-H	CCc1[c]oc(O)n1 + hydrogen atom, [H]	5.298
C-O	CCc1co[c]n1 + hydroxyl radical, [OH]	5.267
C-C	ethyl radical, [CH2]C + Oc1n[c]co1	4.814
C-H	[CH2]Cc1coc(O)n1 + hydrogen atom, [H]	4.428
C-H	C[CH]c1coc(O)n1 + hydrogen atom, [H]	3.797
C-C	methyl radical, [CH3] + [CH2]c1coc(O)n1	3.384
O-H	CCc1coc([O])n1 + hydrogen atom, [H]	3.328